Computed tautomeric equilibria (gas phase, 298.15 K, from a machine-learned potential, ±0.5 kcal/mol):

tautomer A: tautomer B | ΔH (A to B) (kcal/mol) | ΔG (A to B) (kcal/mol) | B at equilibrium (%)
C#CN1CCOC(C(=C)O)C1: C#CN1CCOC(C(C)=O)C1 | -10.6 | -11.1 | >99
C#CN1CCOC(=C(C)O)C1: C#CN1CCOC(C(C)=O)C1 | -8.5 | -8.6 | >99
C#CN1CCOC(=C(N)O)C1: C#CN1CCOC(C(N)=O)C1 | -25.4 | -25.1 | >99
C#CN1CCOC(C(=N)O)C1: C#CN1CCOC(C(N)=O)C1 | -12.6 | -12.9 | >99
C#CN1CCOC(NC(=C)O)C1: C#CN1CCOC(NC(C)=O)C1 | -25.1 | -25.6 | >99
C#CN1CCOC(N=C(C)O)C1: C#CN1CCOC(NC(C)=O)C1 | -9.9 | -10.8 | >99
C#CN1CCOC(OC(=C)O)C1: C#CN1CCOC(OC(C)=O)C1 | -25.6 | -26.3 | >99
C=CC1CN(C(=N)O)CCO1: C=CC1CN(C(N)=O)CCO1 | -14.7 | -14.7 | >99
C=CN1CCOC(=C(C)O)C1: C=CN1CCOC(C(C)=O)C1 | -8.8 | -8.9 | >99
C=CN1CCOC(C(=C)O)C1: C=CN1CCOC(C(C)=O)C1 | -10.7 | -11.2 | >99
C=CN1CCOC(=CO)C1: C=CN1CCOC(C=O)C1 | -5.5 | -6.0 | >99
C=CN1CCOC(N=C(C)O)C1: C=CN1CCOC(NC(C)=O)C1 | -9.6 | -10.9 | >99
C=CN1CCOC(NC(=C)O)C1: C=CN1CCOC(NC(C)=O)C1 | -22.8 | -24.0 | >99